**Calculated bond dissociation enthalpies (isolated molecules, 298.15 K, some bonds left out, ±2 kJ/mol)**

**CC(=O)CNC(=O)C(N)C(C)(C)C**

bond: radicals formed | bond dissociation enthalpy (kJ/mol)
C-C: CC(=O)CNC(=O)[CH]N + tert-butyl radical (C[C](C)C) | 287
C-C: acetyl radical (C[C]=O) + [CH2]NC(=O)C(N)C(C)(C)C | 322
C-H: CC(=O)[CH]NC(=O)C(N)C(C)(C)C + hydrogen atom ([H]) | 338
C-N: CC(=O)CNC(=O)[CH]C(C)(C)C + amino radical ([NH2]) | 341
C-C: CC(=O)CN[C]=O + CC(C)(C)[CH]N | 342
C-C: C[C](C)C(N)C(=O)NCC(C)=O + methyl radical ([CH3]) | 356
C-H: CC(=O)CNC(=O)[C](N)C(C)(C)C + hydrogen atom ([H]) | 358
C-C: methyl radical ([CH3]) + CC(C)(C)C(N)C(=O)NC[C]=O | 360
C-N: [CH2]C(C)=O + CC(C)(C)C(N)C([NH])=O | 385
C-H: [CH2]C(=O)CNC(=O)C(N)C(C)(C)C + hydrogen atom ([H]) | 403
C-N: CC(=O)C[NH] + CC(C)(C)C(N)[C]=O | 407
N-H: CC(=O)CNC(=O)C([NH])C(C)(C)C + hydrogen atom ([H]) | 418
C-H: [CH2]C(C)(C)C(N)C(=O)NCC(C)=O + hydrogen atom ([H]) | 423
N-H: CC(=O)C[N]C(=O)C(N)C(C)(C)C + hydrogen atom ([H]) | 459

**CC(=O)CNC(=O)C(N)C(C)C**

C-C: CC(=O)CNC(=O)[CH]N + isopropyl radical (C[CH]C) | 298
C-C: acetyl radical (C[C]=O) + [CH2]NC(=O)C(N)C(C)C | 323
C-N: CC(=O)CNC(=O)[CH]C(C)C + amino radical ([NH2]) | 343
C-C: CC(=O)CN[C]=O + CC(C)[CH]N | 348
C-H: CC(=O)CNC(=O)[C](N)C(C)C + hydrogen atom ([H]) | 357
C-C: methyl radical ([CH3]) + CC(C)C(N)C(=O)NC[C]=O | 359
C-C: C[CH]C(N)C(=O)NCC(C)=O + methyl radical ([CH3]) | 375
C-N: [CH2]C(C)=O + CC(C)C(N)C([NH])=O | 389
C-H: C[C](C)C(N)C(=O)NCC(C)=O + hydrogen atom ([H]) | 403
C-H: [CH2]C(=O)CNC(=O)C(N)C(C)C + hydrogen atom ([H]) | 406
C-N: CC(=O)C[NH] + CC(C)C(N)[C]=O | 412
N-H: CC(=O)CNC(=O)C([NH])C(C)C + hydrogen atom ([H]) | 420
C-H: [CH2]C(C)C(N)C(=O)NCC(C)=O + hydrogen atom ([H]) | 423
N-H: CC(=O)C[N]C(=O)C(N)C(C)C + hydrogen atom ([H]) | 463

**CC(=O)CNC(=O)C(N)C(F)(F)F**

C-C: acetyl radical (C[C]=O) + [CH2]NC(=O)C(N)C(F)(F)F | 326
C-C: CC(=O)CN[C]=O + N[CH]C(F)(F)F | 330
C-C: CC(=O)CNC(=O)[CH]N + F[C](F)F | 334
C-H: CC(=O)CNC(=O)[C](N)C(F)(F)F + hydrogen atom ([H]) | 346
C-N: CC(=O)CNC(=O)[CH]C(F)(F)F + amino radical ([NH2]) | 364
C-C: methyl radical ([CH3]) + NC(C(=O)NC[C]=O)C(F)(F)F | 365
C-N: [CH2]C(C)=O + [NH]C(=O)C(N)C(F)(F)F | 393
C-H: [CH2]C(=O)CNC(=O)C(N)C(F)(F)F + hydrogen atom ([H]) | 403
C-N: CC(=O)C[NH] + NC([C]=O)C(F)(F)F | 420
N-H: CC(=O)CNC(=O)C([NH])C(F)(F)F + hydrogen atom ([H]) | 432
N-H: CC(=O)C[N]C(=O)C(N)C(F)(F)F + hydrogen atom ([H]) | 466
C-F: CC(=O)CNC(=O)C(N)[C](F)F + fluorine atom ([F]) | 527

**CC(=O)CNC(=O)C(N)C(N)=O**

C-C: CC(=O)CNC(=O)[CH]N + N[C]=O | 314
C-C: CC(=O)CN[C]=O + N[CH]C(N)=O | 318
C-C: acetyl radical (C[C]=O) + [CH2]NC(=O)C(N)C(N)=O | 321
C-H: CC(=O)CNC(=O)[C](N)C(N)=O + hydrogen atom ([H]) | 329
C-H: CC(=O)[CH]NC(=O)C(N)C(N)=O + hydrogen atom ([H]) | 344
C-N: CC(=O)CNC(=O)[CH]C(N)=O + amino radical ([NH2]) | 347
C-C: methyl radical ([CH3]) + NC(=O)C(N)C(=O)NC[C]=O | 361
C-N: [CH2]C(C)=O + [NH]C(=O)C(N)C(N)=O | 390
C-H: [CH2]C(=O)CNC(=O)C(N)C(N)=O + hydrogen atom ([H]) | 403
N-H: CC(=O)CNC(=O)C([NH])C(N)=O + hydrogen atom ([H]) | 424
C-N: CC(=O)C[NH] + NC(=O)C(N)[C]=O | 438
C-N: CC(=O)CNC(=O)C(N)[C]=O + amino radical ([NH2]) | 443
N-H: CC(=O)C[N]C(=O)C(N)C(N)=O + hydrogen atom ([H]) | 470
N-H: CC(=O)CNC(=O)C(N)C([NH])=O + hydrogen atom ([H]) | 477

**CC(=O)CNC(=O)C(N)C1CC1**

C-C: acetyl radical (C[C]=O) + [CH2]NC(=O)C(N)C1CC1 | 323
C-N: CC(=O)CNC(=O)[CH]C1CC1 + amino radical ([NH2]) | 331
C-H: CC(=O)CNC(=O)[C](N)C1CC1 + hydrogen atom ([H]) | 337
C-C: CC(=O)CNC(=O)[CH]N + [CH]1CC1 | 344
C-C: CC(=O)CN[C]=O + N[CH]C1CC1 | 344
C-C: methyl radical ([CH3]) + NC(C(=O)NC[C]=O)C1CC1 | 360
C-N: [CH2]C(C)=O + [NH]C(=O)C(N)C1CC1 | 391
C-H: [CH2]C(=O)CNC(=O)C(N)C1CC1 + hydrogen atom ([H]) | 403
C-N: CC(=O)C[NH] + NC([C]=O)C1CC1 | 416
N-H: CC(=O)CNC(=O)C([NH])C1CC1 + hydrogen atom ([H]) | 424
C-H: CC(=O)CNC(=O)C(N)[C]1CC1 + hydrogen atom ([H]) | 448
C-H: CC(=O)CNC(=O)C(N)C1[CH]C1 + hydrogen atom ([H]) | 456
N-H: CC(=O)C[N]C(=O)C(N)C1CC1 + hydrogen atom ([H]) | 462

**CC(=O)CNC(=O)C(N)CN**

C-C: CC(=O)CNC(=O)[CH]N + [CH2]N | 288
C-C: acetyl radical (C[C]=O) + [CH2]NC(=O)C(N)CN | 323
C-C: CC(=O)CN[C]=O + N[CH]CN | 351
C-N: CC(=O)CNC(=O)[CH]CN + amino radical ([NH2]) | 358
C-H: CC(=O)CNC(=O)[C](N)CN + hydrogen atom ([H]) | 359
C-C: methyl radical ([CH3]) + NCC(N)C(=O)NC[C]=O | 359
C-N: [CH2]C(N)C(=O)NCC(C)=O + amino radical ([NH2]) | 373
C-H: CC(=O)CNC(=O)C(N)[CH]N + hydrogen atom ([H]) | 394
C-N: [CH2]C(C)=O + [NH]C(=O)C(N)CN | 397
C-H: [CH2]C(=O)CNC(=O)C(N)CN + hydrogen atom ([H]) | 404
C-N: CC(=O)C[NH] + NCC(N)[C]=O | 419
N-H: CC(=O)CNC(=O)C(N)C[NH] + hydrogen atom ([H]) | 426
N-H: CC(=O)CNC(=O)C([NH])CN + hydrogen atom ([H]) | 428
N-H: CC(=O)C[N]C(=O)C(N)CN + hydrogen atom ([H]) | 467